**Calculated binding of pairs of molecules (isolated molecules, best geometry found, against the relaxed molecules far apart, machine-learned potential, ±0.4 kJ/mol)**

| pair | interaction energy (kJ/mol) |
| --- | --- |
| acetaldehyde, CC=O with dimethyl disulfide, CSSC | -18.4 |
| CCC=C=C[SiH3] with dimethyl ether, COC | -16.8 |